Tautomeric equilibria, computed (gas phase, 298.15 K, from a machine-learned potential, ±0.03 eV)

tautomer A: tautomer B, ΔH (A to B) (eV), ΔG (A to B) (eV)
COC(=O)C1CCC(=O)C(Br)C1: COC(O)=C1CCC(O)=C(Br)C1, 1.449, 1.428
COC(=O)C1CCC(=O)C(Br)C1: COC(O)=C1CC=C(O)C(Br)C1, 1.521, 1.504
COC(=O)C1CCC(=O)C(Br)C1: COC(O)=C1CCC(=O)C(Br)C1, 1.174, 1.153
COC(=O)C1CCC(=O)C(Br)C1: COC(=O)C1CC=C(O)C(Br)C1, 0.340, 0.334
COC(=O)C1CCC(=O)C(C#N)C1: COC(O)=C1CCC(O)=C(C#N)C1, 1.238, 1.191
COC(=O)C1CCC(=O)C(C#N)C1: COC(O)=C1CCC(=O)C(C#N)C1, 1.112, 1.075
COC(=O)C1CCC(=O)C(C#N)C1: COC(=O)C1CCC(O)=C(C#N)C1, 0.068, 0.038
COC(=O)C1CCC(=O)C(C#N)C1: COC(O)=C1CC=C(O)C(C#N)C1, 1.561, 1.513
COC(=O)C1CCC(=O)C(C(C)=O)C1: C=C(O)C1=C(O)CCC(C(=O)OC)C1, 0.638, 0.669
COC(=O)C1CCC(=O)C(C(C)=O)C1: COC(O)=C1CCC(O)=C(C(C)=O)C1, 1.037, 1.047
COC(=O)C1CCC(=O)C(C(C)=O)C1: COC(O)=C1CC=C(O)C(C(C)=O)C1, 1.562, 1.557
COC(=O)C1CCC(=O)C(C(C)=O)C1: COC(O)=C1CCC(=O)C(C(C)=O)C1, 1.157, 1.145
COC(=O)C1CCC(=O)C(C(C)C)C1: COC(=O)C1CCC(O)=C(C(C)C)C1, 0.385, 0.373
COC(=O)C1CCC(=O)C(C(C)C)C1: COC(O)=C1CCC(O)=C(C(C)C)C1, 1.598, 1.551
COC(=O)C1CCC(=O)C(C(C)C)C1: COC(O)=C1CCC(=O)C(C(C)C)C1, 1.189, 1.154
COC(=O)C1CCC(=O)C(C(C)C)C1: COC(O)=C1CC=C(O)C(C(C)C)C1, 1.623, 1.590
COC(=O)C1CCC(=O)C(C(F)(F)F)C1: COC(O)=C1CCC(=O)C(C(F)(F)F)C1, 1.176, 1.136
COC(=O)C1CCC(=O)C(C(F)(F)F)C1: COC(O)=C1CCC(O)=C(C(F)(F)F)C1, 1.475, 1.443
COC(=O)C1CCC(=O)C(C(F)(F)F)C1: COC(O)=C1CC=C(O)C(C(F)(F)F)C1, 1.532, 1.499
COC(=O)C1CCC(=O)C(C(F)(F)F)C1: COC(=O)C1CCC(O)=C(C(F)(F)F)C1, 0.291, 0.275
COC(=O)C1CCC(=O)C(C(N)=O)C1: COC(O)=C1CCC(O)=C(C(N)=O)C1, 1.128, 1.099
COC(=O)C1CCC(=O)C(C(N)=O)C1: COC(=O)C1CCC(O)=C(C(N)=O)C1, -0.073, -0.084
COC(=O)C1CCC(=O)C(C(N)=O)C1: COC(=O)C1CC=C(O)C(=C(N)O)C1, 1.122, 1.120
COC(=O)C1CCC(=O)C(C(N)=O)C1: COC(=O)C1CC=C(O)C(C(N)=O)C1, 0.401, 0.376
COC(=O)C1CCC(=O)C(C)C1: COC(O)=C1CCC(=O)C(C)C1, 1.185, 1.149
COC(=O)C1CCC(=O)C(C)C1: COC(=O)C1CC=C(O)C(C)C1, 0.445, 0.434
COC(=O)C1CCC(=O)C(C)C1: COC(=O)C1CCC(O)=C(C)C1, 0.396, 0.360
COC(=O)C1CCC(=O)C(C)C1: COC(O)=C1CCC(O)=C(C)C1, 1.606, 1.554
COC(=O)C1CCC(=O)C(C=O)C1: COC(=O)C1CC=C(O)C(C=O)C1, 0.343, 0.375
COC(=O)C1CCC(=O)C(C=O)C1: COC(=O)C1CCC(=O)C(=CO)C1, -0.165, -0.129
COC(=O)C1CCC(=O)C(C=O)C1: COC(=O)C1CC=C(O)C(=CO)C1, 0.425, 0.450
COC(=O)C1CCC(=O)C(C=O)C1: COC(O)=C1CC=C(O)C(C=O)C1, 1.340, 1.384